Computed electron affinities of radicals (gas phase, 298.15 K, ±2 kJ/mol)

{"radical": "[CH2]C(=O)NC1CNC1", "anion": "[CH2-]C(=O)NC1CNC1", "electron_affinity_kj_per_mol": 157.5}
{"radical": "CC(=O)NC1C[N]C1", "anion": "CC(=O)NC1C[N-]C1", "electron_affinity_kj_per_mol": 99.3}
{"radical": "[CH2]C(=O)NC1CNCS1", "anion": "[CH2-]C(=O)NC1CNCS1", "electron_affinity_kj_per_mol": 177.9}
{"radical": "CC(=O)[N]C1CNCS1", "anion": "CC(=O)[N-]C1CNCS1", "electron_affinity_kj_per_mol": 281.6}